**Reaction thermochemistry (computed, isolated molecules, 298.15 K, machine-learned potential, ±3 kJ/mol)**

| reaction | type | reaction enthalpy (kJ/mol) | ΔG (kJ/mol) |
| --- | --- | --- | --- |
| BrC1COC(c2ccccc2)C1 + chlorine, ClCl ⇌ Clc1ccccc1C1CC(Br)CO1 + hydrogen chloride, Cl | chlorination of the aromatic ring | -125.0 | -121.4 |
| BrC1COC(c2ccccc2)C1 + chlorine, ClCl ⇌ ClC1(c2ccccc2)CC(Br)CO1 + hydrogen chloride, Cl | chlorination of a saturated carbon | -140.8 | -138.0 |
| [N-]=[N+]=NC(=O)CC(N)=O + hydrogen, [H][H] ⇌ NC(=O)CC(N)=O + nitrogen, N#N | reduction of the azide with hydrogen | -356.0 | -365.3 |
| [N-]=[N+]=NC(=O)CC(N)=O + methane, C ⇌ CCC(=O)N=[N+]=[N-] + formamide, NC=O | exchange of groups with methane | 31.2 | 19.5 |